## Electron affinities of radicals, computed (isolated molecules, 298.15 K, ±2 kJ/mol)

radical                            anion                               electron affinity (kJ/mol)
[CH2]C(=O)Oc1c[nH]c(S(C)(=O)=O)n1  [CH2-]C(=O)Oc1c[nH]c(S(C)(=O)=O)n1  232.1
CC(=O)OC1=C[N]C(S(C)(=O)=O)=N1     CC(=O)Oc1c[n-]c(S(C)(=O)=O)n1       352.9
[CH2]S(=O)(=O)c1nc(OC(C)=O)c[nH]1  [CH2-]S(=O)(=O)c1nc(OC(C)=O)c[nH]1  263.8